## Conformers, calculated (gas phase, atoms numbered as in the SMILES, hydrogens last, machine-learned potential, ±0.4 kJ/mol)

### O=N[C@@H](C[SiH3])CCl

conformer,shape,ΔE (kJ/mol)
1,O1-N2-C3-C4 4°; N2-C3-C4-Si5 -174°; N2-C3-C6-Cl7 -72°,0.0
2,O1-N2-C3-C4 103°; N2-C3-C4-Si5 -176°; N2-C3-C6-Cl7 66°,2.1
3,O1-N2-C3-C4 104°; N2-C3-C4-Si5 -70°; N2-C3-C6-Cl7 66°,3.7
4,O1-N2-C3-C4 -2°; N2-C3-C4-Si5 -75°; N2-C3-C6-Cl7 -71°,5.1
5,O1-N2-C3-C4 94°; N2-C3-C4-Si5 -179°; N2-C3-C6-Cl7 -71°,5.5

### O=N[C@@H](C[SiH3])c1ccc(Cl)cc1

conformer,shape,ΔE (kJ/mol)
1,O1-N2-C3-C4 110°; N2-C3-C4-Si5 178°; N2-C3-C6-C7 125°,0.0
2,O1-N2-C3-C4 117°; N2-C3-C4-Si5 -70°; N2-C3-C6-C7 -61°,6.5
3,O1-N2-C3-C4 100°; N2-C3-C4-Si5 61°; N2-C3-C6-C7 -36°,10.0

### O=N[C@@H](C[SiH3])c1ccc(F)cc1

conformer,shape,ΔE (kJ/mol)
1,O1-N2-C3-C4 112°; N2-C3-C4-Si5 179°; N2-C3-C6-C7 123°,0.0
2,O1-N2-C3-C4 117°; N2-C3-C4-Si5 -71°; N2-C3-C6-C7 118°,6.5
3,O1-N2-C3-C4 4°; N2-C3-C4-Si5 74°; N2-C3-C6-C7 -38°,8.8
4,O1-N2-C3-C4 103°; N2-C3-C4-Si5 63°; N2-C3-C6-C7 143°,10.1